# Vibrations (computed, gas phase, harmonic)

## Fc1ccc(-c2ccc(C3CCC3)o2)cc1, C14H13FO

Frequencies (harmonic, cm-1): 20, 48, 61, 74, 117, 134, 208, 217, 309, 352, 373, 397, 408, 418, 466, 518, 572, 617, 643, 657, 691, 722, 728, 788, 798, 826, 830, 848, 856, 862, 917, 939, 940, 949, 958, 976, 981, 1024, 1032, 1039, 1039, 1079, 1115, 1135, 1177, 1206, 1220, 1250, 1253, 1259, 1266, 1274, 1277, 1282, 1307, 1316, 1328, 1354, 1400, 1449, 1483, 1492, 1517, 1539, 1602, 1637, 1649, 1665, 3068, 3068, 3072, 3080, 3122, 3130, 3141, 3194, 3206, 3217, 3220, 3254, 3266
Zero-point energy: 615.6 kJ/mol
Entropy at 298.15 K (vibrations below 60 cm^-1 counted as 60): 484.7 J/(mol K)
Rotational constants (GHz): 1.285, 0.241, 0.210

## N#CCc1ccc(-c2ccco2)o1, C10H7NO2

Frequencies (harmonic, cm-1): 33, 50, 86, 107, 124, 245, 288, 332, 351, 379, 477, 480, 602, 626, 642, 698, 748, 760, 803, 823, 859, 882, 892, 899, 920, 934, 970, 992, 1028, 1034, 1098, 1115, 1192, 1216, 1236, 1258, 1285, 1324, 1347, 1393, 1442, 1462, 1504, 1574, 1641, 1692, 2302, 3062, 3123, 3263, 3265, 3278, 3279, 3297
Zero-point energy: 387.1 kJ/mol
Entropy at 298.15 K (vibrations below 60 cm^-1 counted as 60): 434.9 J/(mol K)
Rotational constants (GHz): 1.889, 0.439, 0.372

## N#CCc1ccc(C2CC2)o1, C9H9NO

Frequencies (harmonic, cm-1): 38, 46, 98, 131, 179, 217, 292, 352, 371, 428, 520, 613, 619, 689, 731, 795, 806, 837, 857, 899, 935, 946, 962, 987, 1001, 1036, 1058, 1084, 1095, 1129, 1196, 1206, 1224, 1229, 1238, 1246, 1338, 1395, 1429, 1473, 1478, 1515, 1623, 1665, 2308, 3054, 3092, 3152, 3157, 3169, 3240, 3253, 3260, 3272
Zero-point energy: 418.4 kJ/mol
Entropy at 298.15 K (vibrations below 60 cm^-1 counted as 60): 415.9 J/(mol K)
Rotational constants (GHz): 4.215, 0.516, 0.480

## N#Cc1ccc(-c2ccc(-c3ccco3)o2)cc1, C15H9NO2

Frequencies (harmonic, cm-1): 28, 40, 55, 68, 103, 126, 162, 188, 246, 269, 330, 378, 404, 425, 460, 514, 551, 556, 575, 602, 636, 654, 662, 700, 737, 748, 786, 802, 820, 847, 857, 869, 882, 892, 899, 938, 970, 976, 990, 1027, 1036, 1039, 1079, 1099, 1117, 1135, 1194, 1199, 1225, 1248, 1259, 1305, 1319, 1327, 1340, 1384, 1433, 1450, 1495, 1537, 1570, 1598, 1623, 1658, 1686, 2278, 3196, 3204, 3213, 3220, 3261, 3264, 3276, 3277, 3296
Zero-point energy: 524.1 kJ/mol
Entropy at 298.15 K (vibrations below 60 cm^-1 counted as 60): 502.8 J/(mol K)
Rotational constants (GHz): 1.499, 0.166, 0.149